**Computed electron affinities of radicals (gas phase, 298.15 K, from a machine-learned potential, ±0.8 kcal/mol)**

radical: anion; electron affinity (kcal/mol)
N#CC(=Nc1cnnc(C([NH])(O)c2ncccn2)n1)c1nnsn1: N#CC(=Nc1cnnc(C([NH-])(O)c2ncccn2)n1)c1nnsn1; 64.4
N#CC(=Nc1cnnc(C(N)([O])c2ncccn2)n1)c1nnsn1: N#CC(=Nc1cnnc(C(N)([O-])c2ncccn2)n1)c1nnsn1; 79.3